Computed geometry (gas phase, Å, at the energy minimum):

NCC1CCNCC1, C6H14N2

Rotational constants (GHz): 4.081, 1.329, 1.074

22
C6H14N2
H -0.025 -2.328 -2.022
H 0.327 -2.359 0.353
H 0.545 -0.170 -1.954
H 1.621 -0.392 -0.565
H -1.068 -3.409 -1.422
C -0.470 -0.418 -0.060
H -1.053 2.072 1.032
H 1.208 2.943 0.705
N -0.849 -2.422 -1.444
H -1.395 -0.009 -0.482
C -0.583 -1.933 -0.092
H -1.204 -0.198 1.959
N 1.033 1.951 0.624
H -0.037 2.078 -1.213
H 1.722 1.936 -1.338
C 0.698 0.087 -0.904
H -1.419 -2.237 0.540
C 0.852 1.594 -0.778
H 0.547 -0.387 1.837
H 0.013 1.929 2.437
C -0.139 1.590 1.413
C -0.325 0.083 1.374

NCN1CCC(C(F)(F)F)CC1, C7H13F3N2

Rotational constants (GHz): 2.323, 0.443, 0.411

25
C7H13F3N2
C -0.319 -1.488 -0.654
H 1.271 -0.518 -1.726
H -1.071 3.056 1.791
H 2.432 0.390 0.249
H -0.446 -2.058 0.267
H -1.812 2.365 -0.311
N -1.893 2.471 1.748
C -1.925 1.681 0.543
H -0.569 -2.137 -1.493
F 1.848 -3.032 -1.735
N -0.944 0.599 0.476
H -1.884 1.866 2.558
H -2.907 1.216 0.462
C 2.094 -2.163 -0.744
C 1.125 -1.009 -0.759
F 2.045 -2.855 0.403
H -1.195 0.239 -1.598
C 0.410 1.113 0.336
H -2.286 -0.634 -0.516
H 1.368 -0.526 1.320
F 3.360 -1.748 -0.896
H 0.513 1.686 -0.604
C -1.257 -0.293 -0.632
C 1.427 -0.016 0.358
H 0.613 1.796 1.159